**Tautomers (computed, isolated molecules, 298.15 K, from a machine-learned potential, ±0.5 kcal/mol)**

{"tautomer_a": "O=C1CSC=C1F", "tautomer_b": "Oc1cscc1F", "delta_h_a_to_b_kcal_per_mol": -2.3, "delta_g_a_to_b_kcal_per_mol": -2.0}
{"tautomer_a": "CC(=O)C=C(O)C=CCBr", "tautomer_b": "CC(=O)CC(=O)C=CCBr", "delta_h_a_to_b_kcal_per_mol": 4.6, "delta_g_a_to_b_kcal_per_mol": 4.1}
{"tautomer_a": "CC(O)=CC(=O)C=CCBr", "tautomer_b": "CC(=O)CC(=O)C=CCBr", "delta_h_a_to_b_kcal_per_mol": 3.7, "delta_g_a_to_b_kcal_per_mol": 2.9}
{"tautomer_a": "C=C(O)CC(=O)C=CCBr", "tautomer_b": "CC(=O)CC(=O)C=CCBr", "delta_h_a_to_b_kcal_per_mol": -11.2, "delta_g_a_to_b_kcal_per_mol": -12.0}
{"tautomer_a": "C=C(O)C=C(O)C=CCBr", "tautomer_b": "CC(=O)CC(=O)C=CCBr", "delta_h_a_to_b_kcal_per_mol": -12.8, "delta_g_a_to_b_kcal_per_mol": -13.7}
{"tautomer_a": "NCC=C(O)OCF", "tautomer_b": "NCCC(=O)OCF", "delta_h_a_to_b_kcal_per_mol": -20.5, "delta_g_a_to_b_kcal_per_mol": -20.9}